# Geometry and vibrations, computed (isolated molecules, Å, at the energy minimum)

## CC(=O)CN1C(=O)CC(=O)NC1=O, C7H8N2O4

Harmonic vibrations (cm^-1): 9, 16, 52, 65, 98, 103, 138, 284, 342, 353, 393, 429, 449, 472, 492, 501, 604, 625, 643, 665, 688, 764, 824, 830, 845, 943, 957, 986, 1028, 1129, 1188, 1211, 1225, 1246, 1314, 1345, 1387, 1393, 1406, 1422, 1434, 1456, 1471, 1475, 1486, 1760, 1791, 1797, 1816, 3046, 3083, 3096, 3117, 3128, 3154, 3169, 3608
Zero-point energy: 98.3 kcal/mol
Entropy at 298.15 K (vibrations below 60 cm^-1 counted as 60): 468.8 J/(mol K)
Rotational constants (GHz): 1.528, 0.581, 0.484

21
C7H8N2O4
C 0.96 -0.83 -3.20
C 0.83 -0.54 -1.73
O 1.69 -0.80 -0.92
C -0.48 0.11 -1.31
N -0.51 0.31 0.13
C -0.85 -0.79 0.91
O -1.24 -1.81 0.41
C -0.74 -0.63 2.40
C -0.17 0.66 2.93
O -0.03 0.88 4.11
N 0.19 1.58 1.98
C 0.09 1.46 0.60
O 0.49 2.34 -0.13
H 0.86 0.09 -3.77
H 0.16 -1.50 -3.52
H 1.93 -1.29 -3.40
H -1.31 -0.54 -1.58
H -0.59 1.07 -1.80
H -0.13 -1.45 2.78
H -1.73 -0.77 2.83
H 0.60 2.44 2.30

## CCc1c[nH]c(NC(C)=O)n1, C7H11N3O

Harmonic vibrations (cm^-1): 38, 56, 67, 104, 141, 164, 218, 285, 327, 355, 408, 430, 525, 573, 621, 642, 676, 694, 738, 749, 795, 808, 962, 972, 1010, 1028, 1051, 1061, 1077, 1099, 1113, 1236, 1260, 1283, 1320, 1369, 1379, 1408, 1411, 1463, 1482, 1488, 1503, 1504, 1515, 1562, 1616, 1642, 1736, 3041, 3042, 3061, 3085, 3117, 3130, 3142, 3158, 3283, 3619, 3653
Zero-point energy: 114.8 kcal/mol
Entropy at 298.15 K (vibrations below 60 cm^-1 counted as 60): 440.8 J/(mol K)
Rotational constants (GHz): 3.376, 0.531, 0.476

22
C7H11N3O
C -3.16 -0.08 -1.90
C -2.57 -1.25 -1.12
C -1.17 -0.99 -0.69
C -0.02 -1.62 -1.06
N 1.01 -0.98 -0.39
C 0.42 -0.01 0.34
N 1.13 0.86 1.16
C 2.48 0.84 1.34
C 3.01 1.86 2.32
O 3.21 0.05 0.77
N -0.88 0.04 0.20
H -3.12 0.83 -1.30
H -4.20 -0.27 -2.16
H -2.60 0.10 -2.81
H -3.18 -1.45 -0.24
H -2.59 -2.15 -1.73
H 0.16 -2.45 -1.72
H 2.00 -1.14 -0.39
H 0.56 1.52 1.66
H 3.35 1.33 3.21
H 2.27 2.60 2.61
H 3.87 2.35 1.88